## Electron affinities of radicals, calculated (gas phase, 298.15 K, ±0.5 kcal/mol)

radical: anion | electron affinity (kcal/mol)
[NH]Cc1ccc(S)cc1: [NH-]Cc1ccc(S)cc1 | 26.3
[NH]Cc1ccc(F)cc1: [NH-]Cc1ccc(F)cc1 | 26.8
[NH]c1ccc(S)cc1: [NH-]c1ccc(S)cc1 | 43.2
Nc1ccc([S])cc1: Nc1ccc([S-])cc1 | 46.7
[O]Oc1ccc(F)cc1: [O-]Oc1ccc(F)cc1 | 48.3
C1=C[N]C=C1: c1cc[n-]c1 | 49.5
[O]Cc1ccc(F)cc1: [O-]Cc1ccc(F)cc1 | 52.7
NCc1ccc([S])cc1: NCc1ccc([S-])cc1 | 55.5